Proton affinities, computed (isolated molecules, 298.15 K, from a machine-learned potential, ±2 kJ/mol)

COP(OC)OCN(C)C:

ion formed: atom, proton affinity (kJ/mol)
COP(OC)OC[NH+](C)C: N, 977

NNC1CCCC(NCc2cccnc2)C1:

[NH3+]NC1CCCC(NCc2cccnc2)C1: N, 971
NNC1CCCC([NH2+]Cc2cccnc2)C1: N, 969
N[NH2+]C1CCCC(NCc2cccnc2)C1: N, 961
NNC1CCCC(NCc2ccc[nH+]c2)C1: N, 960

CC(C)c1coc(C(C)(C)C)n1:

CC(C)c1coc(C(C)(C)C)[nH+]1: N, 946

CSN1CCOC(C#N)C1:

CS[NH+]1CCOC(C#N)C1: N, 882
C[SH+]N1CCOC(C#N)C1: S, 832
CSN1CCOC(C#[NH+])C1: N, 800
CSN1CC[OH+]C(C#N)C1: O, 758

COc1cc(C#N)no1:

COc1cc(C#N)[nH+]o1: N, 823
COc1cc(C#[NH+])no1: N, 774
C[OH+]c1cc(C#N)no1: O, 658

NC12CNCCC1(C(Cl)Oc1ncno1)O2:

NC12C[NH2+]CCC1(C(Cl)Oc1ncno1)O2: N, 932
[NH3+]C12CNCCC1(C(Cl)Oc1ncno1)O2: N, 907
NC12CNCCC1(C(Cl)Oc1[nH+]cno1)O2: N, 885
NC12CNCCC1(C(Cl)Oc1nc[nH+]o1)O2: N, 839

C#CC(C=C)OC=CCCl:

C#CC(C=C)[OH+]C=CCCl: O, 812

COc1cnc(CN)nc1:

COc1cnc(CN)[nH+]c1: N, 961
COc1cnc(C[NH3+])nc1: N, 951
C[OH+]c1cnc(CN)nc1: O, 738

CC(C)(C)CC(=O)c1cccc(C(C)(C)C)c1:

CC(C)(C)CC(=[OH+])c1cccc(C(C)(C)C)c1: O, 883

O=Cc1nc2ccc(Cc3ccccc3)cc2[nH]1:

O=Cc1[nH]c2cc(Cc3ccccc3)ccc2[nH+]1: N, 930
[OH+]=Cc1nc2ccc(Cc3ccccc3)cc2[nH]1: O, 860

[N-]=[N+]=NCCCN:

[N-]=[N+]=NCCC[NH3+]: N, 940